# Geometry, computed (gas phase, Å, at the energy minimum)

28
C12H14FN
H 0.088 -2.941 -1.645
H -3.730 -0.061 -0.884
C 2.478 2.044 2.396
C 1.381 0.181 0.632
H 2.925 2.761 3.068
C -1.544 0.047 -0.488
H -2.687 -0.372 1.316
H 0.985 -0.565 -0.045
C 2.692 0.611 0.458
C 0.596 0.681 1.678
H -1.512 -2.032 -3.265
N 0.287 -2.053 -2.088
C -1.852 -1.151 -1.354
C -2.769 0.033 -1.370
F 4.480 1.959 1.170
C -0.965 -1.430 -2.531
H -1.099 0.193 2.942
C -0.792 0.249 1.904
C -1.710 -0.048 0.971
H 0.585 1.980 3.386
H 0.874 -2.259 -2.886
H -0.719 0.654 -0.835
H -2.760 0.664 -2.247
H 3.307 0.225 -0.342
C 3.213 1.540 1.338
C 1.173 1.600 2.561
H -0.713 -0.484 -3.014
H -2.213 -2.026 -0.826
SMILES: NC[C@@H]1C[C@H]1/C=C\c1ccc(F)cc1

37
C9H15N5O6S2
H -3.277 1.846 -0.983
H 4.103 0.547 -1.230
O 3.287 -0.780 0.112
O 1.451 -1.842 -2.092
O -0.771 2.774 -0.557
H -1.561 -0.432 4.254
C -3.293 0.293 1.650
S 1.417 -2.393 -0.774
H 1.239 0.760 1.141
C 1.945 -1.092 0.369
H 3.504 -3.146 -0.962
O -4.554 0.583 1.297
N -2.429 0.315 0.646
H 2.599 -4.035 0.158
H 0.233 -0.477 2.559
C -1.155 0.053 0.951
H -3.150 2.772 -2.406
H 1.801 0.610 -1.841
H 1.824 2.039 -0.788
N 2.598 -3.510 -0.704
C 3.393 0.566 -0.408
S -1.189 2.041 -1.716
N -2.815 1.980 -1.875
H -1.705 -0.269 -1.547
H 3.777 1.206 0.387
C -0.788 0.294 -1.405
H 1.843 -1.533 1.363
N -3.064 0.046 2.930
H -5.073 0.543 2.108
C -1.781 -0.217 3.216
N -0.266 0.074 -0.089
O -0.682 2.414 -3.002
C 1.150 0.219 0.196
C -0.776 -0.229 2.276
H -0.068 0.007 -2.162
O 0.242 -2.994 -0.234
C 1.994 0.967 -0.834
SMILES: NS(=O)(=O)CN(c1ccnc(O)n1)[C@@H]1CCO[C@@H]1S(N)(=O)=O

26
C7H13BO5
H -1.252 -2.806 -0.272
O -0.463 0.708 0.932
H -0.288 -2.805 -2.415
H -1.840 -2.298 -3.126
O 1.381 0.022 -1.169
H -2.825 -2.254 -0.897
H -0.381 -1.310 -3.373
C -1.850 -1.925 -0.524
C 0.824 2.673 1.117
C 0.901 1.182 1.118
H -2.637 -0.187 0.476
H 1.375 4.519 1.966
H 1.956 3.008 2.860
O 0.218 -1.347 1.536
B 1.842 0.631 -0.051
C -0.640 -0.600 1.131
C 1.412 3.441 2.032
H 0.284 3.123 0.292
O 3.173 0.861 0.097
C -2.012 -1.047 0.700
C -0.912 -1.946 -2.670
H 3.674 0.521 -0.647
H -2.462 -1.631 1.502
H 1.271 0.826 2.080
O -1.185 -1.166 -1.520
H 0.438 -0.194 -1.176
SMILES: C=C[C@@H](OC(=O)CCOC)B(O)O

26
C11H13NO
H -1.952 -3.449 -0.116
C -1.203 -1.616 0.668
H -0.296 -2.624 -1.786
H 0.990 -2.723 -0.583
C -0.995 -3.043 0.215
H 0.360 0.095 -1.626
C -0.312 2.222 0.915
H -2.397 0.640 0.819
C 3.175 3.258 0.153
H 1.056 3.683 1.706
H 2.530 1.298 -1.529
C 0.515 0.887 -0.907
H -1.102 2.475 1.610
H 0.214 -4.194 -1.166
N 4.189 3.815 0.204
C 1.729 1.553 -0.851
H -0.680 -3.626 1.082
H -1.912 -1.568 1.502
C -0.516 1.217 -0.026
C -1.843 0.503 -0.117
C 1.920 2.567 0.091
H -0.253 -1.187 1.007
O -1.714 -0.865 -0.423
H -2.437 0.934 -0.923
C 0.038 -3.155 -0.896
C 0.897 2.903 0.977
SMILES: CCCOCc1ccc(C#N)cc1

13
C5H5BrN2
Br -2.074 -2.176 2.083
N -2.437 -0.325 1.932
C 1.772 -0.926 -1.142
C 0.194 0.798 -0.330
N 2.053 -2.046 -1.104
C -0.492 -0.092 0.395
H 1.209 0.772 -2.209
C -1.644 0.335 1.174
H -1.903 1.393 1.127
H -0.112 1.838 -0.335
H -0.210 -1.136 0.419
H 2.249 1.079 -0.838
C 1.396 0.486 -1.172
SMILES: N#CC/C=C/C=N\Br